Enthalpies of homolysis (calculated, gas phase, 298.15 K, machine-learned potential, ±0.5 kcal/mol)

C=CC(OC=CCN)N(C)C:

bond,radicals formed,enthalpy of homolysis (kcal/mol)
C-C,vinyl radical ([CH]=C) + CN(C)[CH]OC=CCN,95.0
C-O,C=C[CH]N(C)C + NCC=C[O],46.1
C-O,C=CC([O])N(C)C + [CH]=CCN,99.9
C-C,[CH]=COC(C=C)N(C)C + [CH2]N,96.0
C-N,[CH2]C=COC(C=C)N(C)C + amino radical ([NH2]),68.6
C-N,C=C[CH]OC=CCN + C[N]C,66.8
C-N,C=CC([N]C)OC=CCN + methyl radical ([CH3]),81.6
C-H,[CH]=CC(OC=CCN)N(C)C + hydrogen atom ([H]),111.6
C-H,C=[C]C(OC=CCN)N(C)C + hydrogen atom ([H]),109.5
C-H,C=C[C](OC=CCN)N(C)C + hydrogen atom ([H]),81.7
C-H,C=CC(O[C]=CCN)N(C)C + hydrogen atom ([H]),108.0
C-H,C=CC(OC=[C]CN)N(C)C + hydrogen atom ([H]),109.7
C-H,C=CC(OC=C[CH]N)N(C)C + hydrogen atom ([H]),78.6
N-H,C=CC(OC=CC[NH])N(C)C + hydrogen atom ([H]),100.1
C-H,[CH2]N(C)C(C=C)OC=CCN + hydrogen atom ([H]),94.2

C=CC1(N)CCC2CCOC2CC1:

bond,radicals formed,enthalpy of homolysis (kcal/mol)
C-C,vinyl radical ([CH]=C) + N[C]1CCC2CCOC2CC1,92.6
C-N,C=C[C]1CCC2CCOC2CC1 + amino radical ([NH2]),71.8
C-H,[CH]=CC1(N)CCC2CCOC2CC1 + hydrogen atom ([H]),110.6
C-H,C=[C]C1(N)CCC2CCOC2CC1 + hydrogen atom ([H]),107.5
N-H,C=CC1([NH])CCC2CCOC2CC1 + hydrogen atom ([H]),101.8
C-H,C=CC1(N)[CH]CC2CCOC2CC1 + hydrogen atom ([H]),98.7
C-H,C=CC1(N)C[CH]C2CCOC2CC1 + hydrogen atom ([H]),98.2
C-H,C=CC1(N)CC[C]2CCOC2CC1 + hydrogen atom ([H]),94.7
C-H,C=CC1(N)CCC2[CH]COC2CC1 + hydrogen atom ([H]),98.6
C-H,C=CC1(N)CCC2C[CH]OC2CC1 + hydrogen atom ([H]),94.2
C-H,C=CC1(N)CC[C]2OCCC2CC1 + hydrogen atom ([H]),92.0
C-H,C=CC1(N)C[CH]C2OCCC2CC1 + hydrogen atom ([H]),98.5
C-H,C=CC1(N)[CH]CC2OCCC2CC1 + hydrogen atom ([H]),99.4

NC(=O)CC(S)=NO:

bond,radicals formed,enthalpy of homolysis (kcal/mol)
C-N,amino radical ([NH2]) + O=[C]CC(S)=NO,100.5
C-C,N[C]=O + [CH2]C(S)=NO,76.3
C-C,[CH2]C(N)=O + ON=[C]S,94.5
C-S,NC(=O)C[C]=NO + sulfanyl radical ([SH]),83.6
N-O,[N]=C(S)CC(N)=O + hydroxyl radical ([OH]),63.6
N-H,[NH]C(=O)CC(S)=NO + hydrogen atom ([H]),113.8
C-H,NC(=O)[CH]C(S)=NO + hydrogen atom ([H]),93.0
S-H,NC(=O)CC([S])=NO + hydrogen atom ([H]),84.0
O-H,NC(=O)CC(S)=N[O] + hydrogen atom ([H]),88.2

Nc1ccc(C#CCC2CCC2)cc1:

bond,radicals formed,enthalpy of homolysis (kcal/mol)
C-N,amino radical ([NH2]) + C(#Cc1cc[c]cc1)CC1CCC1,104.5
C-C,Nc1cc[c]cc1 + [C]#CCC1CCC1,140.7
C-C,[C]#Cc1ccc(N)cc1 + [CH2]C1CCC1,117.5
C-C,[CH2]C#Cc1ccc(N)cc1 + [CH]1CCC1,76.5
N-H,[NH]c1ccc(C#CCC2CCC2)cc1 + hydrogen atom ([H]),89.3
C-H,Nc1[c]cc(C#CCC2CCC2)cc1 + hydrogen atom ([H]),113.2
C-H,Nc1c[c]c(C#CCC2CCC2)cc1 + hydrogen atom ([H]),113.5
C-H,Nc1ccc(C#C[CH]C2CCC2)cc1 + hydrogen atom ([H]),85.1
C-H,Nc1ccc(C#CC[C]2CCC2)cc1 + hydrogen atom ([H]),99.5
C-H,Nc1ccc(C#CCC2[CH]CC2)cc1 + hydrogen atom ([H]),100.5
C-H,Nc1ccc(C#CCC2C[CH]C2)cc1 + hydrogen atom ([H]),100.1